## Bond strengths (computed, isolated molecules, 298.15 K, ±1.9 kJ/mol)

### CN=C(C)CC#N

| bond | radicals formed | bond dissociation enthalpy (kJ/mol) |
| --- | --- | --- |
| C-C | [CH2]C(C)=NC + [C]#N | 457 |
| C-H | [CH2]C(CC#N)=NC + hydrogen atom, [H] | 383 |
| C-C | CN=[C]CC#N + methyl radical, [CH3] | 376 |
| C-H | [CH2]N=C(C)CC#N + hydrogen atom, [H] | 367 |
| C-H | CN=C(C)[CH]C#N + hydrogen atom, [H] | 353 |
| C-C | C[C]=NC + [CH2]C#N | 331 |
| C-N | methyl radical, [CH3] + CC(=[N])CC#N | 310 |

### CN=C(C)CC(=O)O

| bond | radicals formed | bond dissociation enthalpy (kJ/mol) |
| --- | --- | --- |
| O-H | CN=C(C)CC([O])=O + hydrogen atom, [H] | 469 |
| C-O | CN=C(C)C[C]=O + hydroxyl radical, [OH] | 465 |
| C-H | [CH2]C(CC(=O)O)=NC + hydrogen atom, [H] | 390 |
| C-C | CN=[C]CC(=O)O + methyl radical, [CH3] | 378 |
| C-H | [CH2]N=C(C)CC(=O)O + hydrogen atom, [H] | 373 |
| C-H | CN=C(C)[CH]C(=O)O + hydrogen atom, [H] | 362 |
| C-C | C[C]=NC + [CH2]C(=O)O | 353 |
| C-C | [CH2]C(C)=NC + O=[C]O | 350 |
| C-N | methyl radical, [CH3] + CC(=[N])CC(=O)O | 316 |

### CN=C(C)CC(C)=O

| bond | radicals formed | bond dissociation enthalpy (kJ/mol) |
| --- | --- | --- |
| C-H | [CH2]C(=O)CC(C)=NC + hydrogen atom, [H] | 402 |
| C-H | [CH2]C(CC(C)=O)=NC + hydrogen atom, [H] | 387 |
| C-C | CN=[C]CC(C)=O + methyl radical, [CH3] | 368 |
| C-H | [CH2]N=C(C)CC(C)=O + hydrogen atom, [H] | 365 |
| C-H | CN=C(C)[CH]C(C)=O + hydrogen atom, [H] | 364 |
| C-C | CN=C(C)C[C]=O + methyl radical, [CH3] | 354 |
| C-C | C[C]=NC + [CH2]C(C)=O | 338 |
| C-C | [CH2]C(C)=NC + acetyl radical, C[C]=O | 305 |
| C-N | methyl radical, [CH3] + CC(=[N])CC(C)=O | 304 |

### CN=C(C)CCO

| bond | radicals formed | bond dissociation enthalpy (kJ/mol) |
| --- | --- | --- |
| O-H | CN=C(C)CC[O] + hydrogen atom, [H] | 452 |
| C-O | [CH2]CC(C)=NC + hydroxyl radical, [OH] | 409 |
| C-H | [CH2]C(CCO)=NC + hydrogen atom, [H] | 399 |
| C-H | CN=C(C)C[CH]O + hydrogen atom, [H] | 394 |
| C-C | C[C]=NC + [CH2]CO | 377 |
| C-H | CN=C(C)[CH]CO + hydrogen atom, [H] | 376 |
| C-H | [CH2]N=C(C)CCO + hydrogen atom, [H] | 369 |
| C-C | CN=[C]CCO + methyl radical, [CH3] | 369 |
| C-C | [CH2]C(C)=NC + [CH2]O | 332 |
| C-N | methyl radical, [CH3] + CC(=[N])CCO | 309 |

### CN=C(C)CCl

| bond | radicals formed | bond dissociation enthalpy (kJ/mol) |
| --- | --- | --- |
| C-H | [CH2]C(CCl)=NC + hydrogen atom, [H] | 386 |
| C-H | CN=C(C)[CH]Cl + hydrogen atom, [H] | 370 |
| C-C | CN=[C]CCl + methyl radical, [CH3] | 369 |
| C-H | [CH2]N=C(C)CCl + hydrogen atom, [H] | 364 |
| C-C | C[C]=NC + [CH2]Cl | 353 |
| C-N | methyl radical, [CH3] + CC(=[N])CCl | 308 |
| C-Cl | [CH2]C(C)=NC + chlorine atom, [Cl] | 306 |

### CN=C(C)CO

| bond | radicals formed | bond dissociation enthalpy (kJ/mol) |
| --- | --- | --- |
| O-H | CN=C(C)C[O] + hydrogen atom, [H] | 456 |
| C-H | [CH2]C(CO)=NC + hydrogen atom, [H] | 389 |
| C-C | CN=[C]CO + methyl radical, [CH3] | 380 |
| C-H | [CH2]N=C(C)CO + hydrogen atom, [H] | 370 |
| C-O | [CH2]C(C)=NC + hydroxyl radical, [OH] | 363 |
| C-C | C[C]=NC + [CH2]O | 363 |
| C-H | CN=C(C)[CH]O + hydrogen atom, [H] | 334 |
| C-N | methyl radical, [CH3] + CC(=[N])CO | 320 |

### CN=C(C)COc1ccccc1

| bond | radicals formed | bond dissociation enthalpy (kJ/mol) |
| --- | --- | --- |
| C-H | CN=C(C)COc1cc[c]cc1 + hydrogen atom, [H] | 475 |
| C-H | CN=C(C)COc1[c]cccc1 + hydrogen atom, [H] | 474 |
| C-H | CN=C(C)COc1c[c]ccc1 + hydrogen atom, [H] | 470 |
| C-O | CN=C(C)C[O] + phenyl radical, [c]1ccccc1 | 427 |
| C-H | [CH2]C(COc1ccccc1)=NC + hydrogen atom, [H] | 384 |
| C-C | CN=[C]COc1ccccc1 + methyl radical, [CH3] | 375 |
| C-H | [CH2]N=C(C)COc1ccccc1 + hydrogen atom, [H] | 365 |
| C-H | CN=C(C)[CH]Oc1ccccc1 + hydrogen atom, [H] | 357 |
| C-C | C[C]=NC + [CH2]Oc1ccccc1 | 353 |
| C-N | methyl radical, [CH3] + CC(=[N])COc1ccccc1 | 306 |
| C-O | [CH2]C(C)=NC + phenoxy radical, [O]c1ccccc1 | 235 |

### CN=C(C)Cc1ccccc1

| bond | radicals formed | bond dissociation enthalpy (kJ/mol) |
| --- | --- | --- |
| C-H | CN=C(C)Cc1cc[c]cc1 + hydrogen atom, [H] | 472 |
| C-H | CN=C(C)Cc1[c]cccc1 + hydrogen atom, [H] | 471 |
| C-H | CN=C(C)Cc1c[c]ccc1 + hydrogen atom, [H] | 471 |
| C-C | [CH2]C(C)=NC + phenyl radical, [c]1ccccc1 | 387 |
| C-H | [CH2]C(Cc1ccccc1)=NC + hydrogen atom, [H] | 386 |
| C-C | CN=[C]Cc1ccccc1 + methyl radical, [CH3] | 370 |
| C-H | [CH2]N=C(C)Cc1ccccc1 + hydrogen atom, [H] | 366 |
| C-H | CN=C(C)[CH]c1ccccc1 + hydrogen atom, [H] | 364 |
| C-C | C[C]=NC + benzyl radical, [CH2]c1ccccc1 | 313 |
| C-N | methyl radical, [CH3] + CC(=[N])Cc1ccccc1 | 301 |